# Geometry, computed (isolated molecules, Å, at the energy minimum)

37
C17H14N2O3S
C 0.5974 2.0327 -0.2202
C 0.3938 4.3732 -0.9287
O 3.7627 1.9667 2.1042
H 2.8332 -0.1215 -0.5490
C 1.7811 2.4123 0.4828
C -1.7371 1.4206 -1.6791
N -2.3651 -5.7064 1.0508
C -2.7425 -5.1511 -0.1016
H -2.8008 -3.4618 -1.4365
H -0.1492 5.1270 -1.4831
C -1.6579 -4.9272 1.8752
C 1.5220 4.7045 -0.2272
H 4.1639 -0.4320 0.6036
H 3.1220 3.9564 1.0358
C -1.0762 0.4210 -0.9296
C -0.0909 3.0423 -0.9444
C -1.3138 -3.6160 1.5955
H -3.3145 -5.7855 -0.7665
C 2.2281 3.7103 0.4814
C -1.6655 -0.9566 -0.9550
H 4.2198 1.0113 -0.4519
C -1.2576 2.7011 -1.6746
H -0.8570 -1.2739 0.8797
H 1.8817 5.7229 -0.2154
C -1.7220 -3.0539 0.3847
H 0.5863 -0.0466 0.3282
C 3.5762 0.3334 0.1009
H -1.3494 -5.3762 2.8101
O 1.8962 0.3327 2.0789
N -1.3543 -1.7291 0.1332
C 0.0698 0.7176 -0.2312
H -1.7640 3.4789 -2.2302
S 2.7635 1.2403 1.3810
H -0.7351 -3.0407 2.3065
C -2.4585 -3.8466 -0.4922
H -2.6187 1.1459 -2.2396
O -2.3677 -1.3260 -1.8765

Structure: CS(=O)(=O)c1cccc2ccc(C(=O)Nc3ccncc3)cc12

26
C9H7F2N3O4S
O 0.4201 -3.6435 -0.5388
C 0.4009 -0.0729 0.7834
C 0.8439 1.1156 -3.1801
O -2.1498 -0.2405 2.0259
F 1.0872 -0.1776 3.1366
F 0.2902 -1.4769 -2.4766
C -1.2114 -0.0291 2.7528
N -1.8108 -2.7710 -0.0100
N 0.7248 1.6902 -0.8231
H 1.3328 2.1871 2.2768
S -0.2268 -2.7123 0.3115
C 0.4317 1.7918 1.8137
H -1.2989 -0.0470 3.8499
H -2.3634 -2.1075 0.5184
H 0.9796 3.0422 -1.9249
H -0.4068 2.4699 1.9618
C 0.4269 -0.6204 -1.4656
H -2.0374 -2.8456 -0.9905
C 0.2653 -1.0717 -0.1619
C 0.6747 0.7356 -1.7804
O -0.0881 -2.7223 1.7264
N 1.0396 2.2896 -3.6827
H 0.8103 0.3298 -3.9187
C 0.5911 1.2400 0.4118
O 1.0999 3.3589 -2.8455
C 0.1744 0.2877 2.2298

Structure: NS(=O)(=O)c1c(F)c(/C=N\O)nc2c1[C@](F)(C=O)C2

18
C9H7NO
C -1.6948 0.2278 0.2166
H 2.1568 -0.0680 1.4869
C 1.0985 -0.2250 1.2851
N 1.3588 1.8810 -3.2218
C 0.8072 -1.6581 1.3071
C 1.5917 1.4069 -2.1924
C 1.9066 0.8024 -0.8778
H 0.3314 -3.8735 1.3065
O 3.0683 0.6713 -0.5601
C 0.7646 0.4041 -0.0466
H -3.0322 0.9485 -1.2505
H 0.5367 0.2708 2.0775
H -1.5942 -0.2666 1.1736
H -3.8081 0.1864 0.2448
C 0.5483 -2.8345 1.3054
C -2.9128 0.4672 -0.2890
C -0.4932 0.5987 -0.4971
H -0.6335 1.0605 -1.4685

Structure: C#CC/C(=C\C=C)C(=O)C#N

20
C6H10FNO2
H -1.7186 -3.8379 0.5916
H 3.3795 2.0629 0.4327
O -2.5565 -0.9107 -1.3919
H 1.0116 -0.9348 0.2497
N -0.5591 -0.0222 -0.7608
F -3.0259 -2.5284 1.3351
H -0.7825 0.8046 -1.2869
C 1.2628 2.5197 -0.0759
C -1.5443 -0.9430 -0.7377
H 2.1838 1.6136 1.7290
C 1.5475 1.0619 -0.3182
H 0.2096 0.3325 1.1695
H 0.3607 2.7653 0.4661
H -2.8284 -3.0161 -0.5891
H 2.0348 0.8134 -1.2511
H 1.5458 3.2288 -0.8378
O -1.2183 -1.9650 0.1180
C -2.2170 -2.9191 0.3017
C 0.5563 0.0496 0.1713
C 2.3584 1.8247 0.6845

Structure: O=C(NCC1CC1)OCF

32
C14H11N5O2
C 0.4598 2.4352 2.7583
N -0.0944 -1.6772 -1.8927
C 0.4117 0.5263 1.0638
C -0.5101 -4.5159 -3.9565
H 0.0414 3.3723 5.1791
H -0.7987 -1.4199 -4.3481
C 0.3307 -1.2734 -0.6039
O -0.3427 3.4429 3.1400
C 1.4845 -1.6138 1.4744
C 1.0714 -2.0885 0.2223
C -0.4079 -3.2699 -3.3836
H -0.3240 -5.4791 -3.5191
H -1.0916 0.5200 -2.0167
O 1.4164 2.0887 3.4085
C -1.1379 2.1514 -0.6465
C -0.0140 0.0537 -0.2106
H -0.6718 4.8708 4.5186
H -1.0255 3.6156 0.9333
H 1.3303 -3.0821 -0.1108
N -1.0559 -3.0913 -5.4969
N -0.0327 -2.9195 -2.0946
C -0.7847 0.8934 -1.0526
H -1.7261 2.7871 -1.2924
N -0.9094 -4.3663 -5.2450
C -0.7383 2.6253 0.6163
H 2.0670 -2.2564 2.1191
C 0.0548 4.0832 4.3573
H 1.0559 4.4943 4.2591
C 1.1672 -0.3433 1.8916
H 1.5046 0.0108 2.8507
C 0.0264 1.8489 1.4573
N -0.7566 -2.4233 -4.3799

Structure: COC(=O)c1cccc2c(/N=N/c3cnn[nH]3)cccc12

33
C12H15N5S
C -1.6923 -1.0859 2.7810
N -2.1084 1.1670 2.8310
H 2.4460 -1.4573 -1.7595
H 1.5121 -0.8980 0.4193
H -1.6849 -2.0913 2.3859
H 2.6065 0.0795 1.3536
H 0.9350 -0.6358 -3.5775
C -0.1657 -0.6601 -1.8093
H 0.3263 0.7617 1.7563
C -0.2334 1.3288 -0.2485
C -2.8321 0.0628 0.7510
H 3.1067 -0.1983 -2.7801
N -1.1838 -0.8299 3.9722
C 0.9872 -0.1332 -2.6130
C 1.9294 0.1095 0.4993
N -2.3009 -1.8013 -0.6563
N -1.5974 -2.4558 -1.5605
H 0.8637 0.9369 -2.7888
H -3.7588 -0.5096 0.7567
C 2.7299 0.4342 -0.7709
H 1.2679 2.0710 1.0798
C 2.3677 -0.3947 -2.0015
N -0.5773 -1.8870 -2.1670
S -1.3760 0.7662 4.2297
C -1.9276 -0.5740 -0.2706
H -3.0616 1.0919 0.4814
H -1.0311 1.9464 0.1637
H 2.6371 1.4991 -1.0068
C 0.8231 1.1013 0.8461
H 3.7888 0.2657 -0.5713
C -0.7867 0.0419 -0.7781
H 0.2139 1.8911 -1.0680
C -2.2234 0.0576 2.1206

Structure: c1nsnc1Cc1nnnc2c1CCCCCC2